Computed oxidation of the sulfur atom with hydrogen peroxide with OO by substituent (gas phase, 298.15 K, ±0.6 kcal/mol):

substituent: molecule, product, reaction enthalpy (kcal/mol)
carboxy: CSCC(=O)O, CS(=O)CC(=O)O + O, -53.6
2-oxopropyl: CSCCC(C)=O, CC(=O)CCS(C)=O + O, -53.6
4-methylphenyl: CSCc1ccc(C)cc1, Cc1ccc(CS(C)=O)cc1 + O, -52.9
oxiranyl: CSCC1CO1, CS(=O)CC1CO1 + O, -52.0
chloromethyl: CSCCCl, CS(=O)CCCl + O, -51.5